Computed reaction thermochemistry (isolated molecules, 298.15 K, machine-learned potential, ±2 kJ/mol):

reaction: type; ΔH (kJ/mol); Gibbs energy of reaction (kJ/mol)
O=C(CCl)C1C=N1 + Cl (hydrogen chloride) ⇌ CC(=O)C1C=N1 + ClCl (chlorine): reverse of the chlorination of a saturated carbon; 100.6; 100.3
CC(=O)CC1CN1 ⇌ CC(=O)CC1C=N1 + [H][H] (hydrogen): reverse of the hydrogenation of the C=N bond; 146.5; 108.4
O=C(CCl)OC1C=N1 + Cl (hydrogen chloride) ⇌ CC(=O)OC1C=N1 + ClCl (chlorine): reverse of the chlorination of a saturated carbon; 95.0; 91.4
CC(C)C1(Cl)C=N1 + Cl (hydrogen chloride) ⇌ CC(C)C1C=N1 + ClCl (chlorine): reverse of the chlorination of a saturated carbon; 135.5; 131.7
CO (methanol) + O=C(O)C1C=N1 ⇌ COC(=O)C1C=N1 + O (water): reverse of the hydrolysis of the C(=O)-O bond; -21.5; -16.7
COc1ccc(C2C=N2)c([N+](=O)[O-])c1 + O (water) ⇌ COc1ccc(C2C=N2)cc1 + O[N+](=O)[O-] (nitric acid): reverse of the nitration of the aromatic ring with nitric acid; 117.1; 110.1
O=S(CCl)C1C=N1 + Cl (hydrogen chloride) ⇌ CS(=O)C1C=N1 + ClCl (chlorine): reverse of the chlorination of a saturated carbon; 105.9; 103.8
C[Si](C)(CCl)C1C=N1 + Cl (hydrogen chloride) ⇌ C[Si](C)(C)C1C=N1 + ClCl (chlorine): reverse of the chlorination of a saturated carbon; 110.6; 107.7